**Deprotonation enthalpies, computed (isolated molecules, 298.15 K, ±2 kJ/mol)**

**N#Cc1nc2ccc(Br)cc2[nH]1**

ion formed	atom	deprotonation enthalpy (kJ/mol)
N#Cc1nc2ccc(Br)cc2[n-]1	N	1333

**N#Cc1nc2ccc(C(=O)O)cc2[nH]1**

ion formed	atom	deprotonation enthalpy (kJ/mol)
N#Cc1nc2ccc(C(=O)O)cc2[n-]1	N	1326
N#Cc1nc2ccc(C(=O)[O-])cc2[nH]1	O	1387

**N#Cc1nc2ccc(C(F)(F)F)cc2[nH]1**

ion formed	atom	deprotonation enthalpy (kJ/mol)
N#Cc1nc2ccc(C(F)(F)F)cc2[n-]1	N	1321

**N#Cc1nc2ccc(C(N)=O)cc2[nH]1**

ion formed	atom	deprotonation enthalpy (kJ/mol)
N#Cc1nc2ccc(C(N)=O)cc2[n-]1	N	1331
N#Cc1nc2ccc(C([NH-])=O)cc2[nH]1	N	1444